## Enthalpies of isomers (calculated, gas phase, 298.15 K)

### C8H8N2 (±1.9 kJ/mol)

isomer: ΔH relative to the lowest isomer listed (kJ/mol)
CNc1ccccc1C#N: 76.4
CCc1cccnc1C#N: 85.7
N#CCNc1ccccc1: 105.7
N#Cc1ccccc1CN: 78.5
Cc1nc2ccccc2[nH]1: 0.0
NC#CCc1ccncc1: 251.3
Cc1ccc(C=[N+]=[N-])cc1: 193.9
Cc1cccnc1CC#N: 74.9
CCc1cc(C#N)ccn1: 80.4
N=C=NCc1ccccc1: 128.0
N#CCCc1ccncc1: 89.1
CCc1ccc(C#N)nc1: 89.0

### C10H10ClFN4O3S2 (±1.3 kJ/mol)

CC(C)(Cl)/C=C\c1oc(F)nc1NS(=O)(=O)c1csnn1: 18.8
CC(C)(Cl)/C=C/c1oc(F)nc1NS(=O)(=O)c1csnn1: 0.0

### C11H12FN (±1 kJ/mol)

C=C(C)/C=N/Cc1ccc(F)cc1: 0.0
C=C(C)/C=N\Cc1ccc(F)cc1: 29.4

### C14H29N3O2Si (±1.3 kJ/mol)

C[Si](C)(CNO)N1C[C@H](C(N)=O)C[C@@H]2CCCC[C@@H]2C1: 6.8
C[Si](C)(CNO)N1C[C@H](C(N)=O)C[C@H]2CCCC[C@H]2C1: 6.5
C[Si](C)(CNO)N1C[C@H](C(N)=O)C[C@H]2CCCC[C@@H]2C1: 12.0
C[Si](C)(CNO)N1C[C@H](C(N)=O)C[C@@H]2CCCC[C@H]2C1: 0.0

### C9H18BNO2SSi (±1 kJ/mol)

C[Si](C)(C)OB(O)[C@H]1SCCC[C@H]1C#N: 3.2
C[Si](C)(C)OB(O)[C@H]1SCCC[C@@H]1C#N: 0.0

### C9H14N6O4 (±3 kJ/mol)

NC(=O)N1CC[C@H]([N+](=O)[O-])N[C@H]1CCc1nnco1: 297.6
CC(C)(C)Cn1nnnc1C(=O)OC(=O)NC(N)=O: 0.0
CC(C)(C)[C@]1(N)O[C@H]1N(/C=N/O)C(=O)c1nnon1: 527.2
CC(=O)Nc1nnnn1C(=O)CCC(=O)OCCN: 85.1

### C8H13N (±0.8 kJ/mol)

C=C(C)C/N=C/C1CC1: 0.0
C=C(C)C/N=C\C1CC1: 11.3

### C10H13NO2 (±2 kJ/mol)

CC(=O)Oc1cnccc1C(C)C: 8.7
C=C/C=C(\C(N)=O)C(=O)C1CCC1: 146.7
CC(C)OC(=O)Cc1ccncc1: 0.0
CCCCc1ccc([N+](=O)[O-])cc1: 268.3
CC(C)(C)c1cccc([N+](=O)[O-])c1: 260.1
CN(C)c1cccc(CC(=O)O)c1: 13.0